Distorted molecules, computed positions (Å), relaxed positions (Å), forces (eV/Å, ±0.009) and work on the way back, half of force times distance (eV). Atoms in the order of the SMILES, hydrogens last

CS[C@@H]1C(=O)NC(=O)[C@@H]1c1ccc(C)cc1

C1: at (2.90, 1.03, 2.39); relaxed (2.90, 0.96, 2.35); force (-2.22, -1.23, -2.36); work (0.09)
S2: at (1.63, 0.18, 1.17); relaxed (1.74, 0.16, 1.22); force (2.56, 1.10, 1.29); work (0.16)
C3: at (0.18, 0.77, 1.99); relaxed (0.18, 0.71, 1.97); force (-0.82, -1.28, -0.46); work (0.04)
C4: at (0.12, 0.07, 3.36); relaxed (0.05, 0.07, 3.34); force (-2.05, -0.41, -1.53); work (0.09)
O5: at (0.63, 0.42, 4.36); relaxed (0.60, 0.38, 4.36); force (1.06, 0.38, 1.83); work (-0.02)
N6: at (-0.79, -1.04, 3.23); relaxed (-0.83, -1.00, 3.20); force (0.67, -0.54, 1.31); work (-0.04)
C7: at (-1.30, -1.09, 1.97); relaxed (-1.43, -1.09, 1.96); force (-4.04, -3.86, -0.93); work (0.27)
O8: at (-2.11, -1.98, 1.58); relaxed (-2.17, -1.97, 1.61); force (2.10, 1.67, 1.09); work (-0.04)
C9: at (-0.99, 0.07, 1.15); relaxed (-1.03, 0.17, 1.18); force (-0.17, 4.89, 0.32); work (0.25)
C10: at (-0.64, -0.10, -0.38); relaxed (-0.85, -0.01, -0.30); force (-5.31, 6.84, 6.15); work (1.11)
C11: at (-0.36, -1.28, -0.84); relaxed (-0.41, -1.21, -0.85); force (0.80, 0.13, -0.01); work (-0.02)
C12: at (-0.05, -1.33, -2.07); relaxed (-0.20, -1.32, -2.22); force (-0.21, -1.74, -11.17); work (0.84)
C13: at (-0.41, -0.22, -3.06); relaxed (-0.41, -0.23, -3.07); force (2.44, -5.08, 2.38); work (0.01)
C14: at (-0.23, -0.39, -4.48); relaxed (-0.14, -0.35, -4.55); force (2.84, 5.79, -0.69); work (0.27)
C15: at (-0.73, 0.88, -2.46); relaxed (-0.87, 0.96, -2.52); force (-3.99, 7.64, -0.75); work (0.61)
C16: at (-1.09, 1.05, -1.09); relaxed (-1.09, 1.07, -1.15); force (3.46, -3.47, -1.91); work (0.02)
H17: at (3.84, 0.79, 2.06); relaxed (3.89, 0.74, 1.95); force (2.26, -0.44, -1.28); work (0.14)
H18: at (2.72, 2.06, 2.34); relaxed (2.75, 2.03, 2.36); force (-0.35, 1.36, 0.17); work (-0.02)
H19: at (2.81, 0.58, 3.30); relaxed (2.81, 0.56, 3.36); force (-0.68, -0.61, 2.20); work (0.07)
H20: at (0.12, 1.86, 2.01); relaxed (0.19, 1.80, 2.06); force (0.05, -0.40, 0.27); work (0.02)
H21: at (-1.02, -1.81, 3.98); relaxed (-1.00, -1.66, 3.94); force (0.80, 2.20, -2.03); work (0.21)
H22: at (-1.90, 0.97, 1.35); relaxed (-1.86, 0.87, 1.35); force (2.05, -3.06, -0.84); work (0.19)
H23: at (-0.24, -2.08, -0.30); relaxed (-0.25, -2.07, -0.22); force (0.44, -3.91, 3.27); work (0.11)
H24: at (0.12, -2.32, -2.69); relaxed (0.14, -2.26, -2.64); force (0.02, 1.89, 1.84); work (0.10)
H25: at (-0.38, -1.25, -4.91); relaxed (-0.39, -1.34, -4.92); force (-1.27, -5.12, -1.64); work (0.24)
H26: at (0.89, -0.19, -4.77); relaxed (0.91, -0.17, -4.76); force (-1.74, -0.01, 0.51); work (-0.01)
H27: at (-0.84, 0.35, -5.05); relaxed (-0.72, 0.39, -5.11); force (0.57, -0.46, 0.52); work (0.01)
H28: at (-1.07, 1.89, -3.14); relaxed (-1.06, 1.81, -3.16); force (1.10, -2.81, 1.50); work (0.10)
H29: at (-1.39, 2.01, -0.78); relaxed (-1.44, 2.00, -0.73); force (-0.35, 0.52, 0.94); work (0.03)

Sum of the work: 4.85 eV. Energy above the relaxed shape: 4.90 eV

C#CC/C=C/C=N\CC(=O)O

C1: at (-2.75, -2.24, 0.82); relaxed (-2.78, -2.21, 0.82); force (-2.03, -0.79, -1.98); work (0.02)
C2: at (-1.99, -1.89, 1.68); relaxed (-1.97, -1.86, 1.65); force (-0.40, -0.20, -0.54); work (0.00)
C3: at (-1.04, -1.43, 2.63); relaxed (-0.98, -1.43, 2.63); force (2.50, 0.82, 0.57); work (0.08)
C4: at (0.09, -0.48, 2.03); relaxed (0.08, -0.53, 2.07); force (-3.32, -2.39, 1.24); work (0.10)
C5: at (0.18, -0.07, 0.80); relaxed (0.16, -0.11, 0.80); force (-2.68, -1.13, -3.55); work (0.05)
C6: at (1.25, 0.79, 0.36); relaxed (1.24, 0.77, 0.37); force (0.32, 1.34, -1.16); work (-0.02)
N7: at (1.43, 1.29, -0.84); relaxed (1.43, 1.24, -0.80); force (0.40, -0.49, 2.28); work (0.06)
C8: at (0.53, 0.95, -1.92); relaxed (0.52, 0.89, -1.87); force (2.44, -4.12, 0.74); work (0.13)
C9: at (0.95, 1.57, -3.21); relaxed (0.94, 1.56, -3.17); force (-0.21, 0.02, 2.20); work (0.04)
O10: at (0.28, 1.42, -4.16); relaxed (0.33, 1.42, -4.19); force (-0.79, -0.09, -2.54); work (0.02)
O11: at (1.98, 2.36, -3.08); relaxed (2.04, 2.31, -3.08); force (0.82, 1.01, -2.29); work (0.00)
H12: at (-3.51, -2.56, 0.05); relaxed (-3.50, -2.52, 0.11); force (1.61, 0.63, 1.60); work (0.07)
H13: at (-1.54, -0.95, 3.49); relaxed (-1.48, -0.92, 3.45); force (0.27, 0.04, -0.37); work (0.02)
H14: at (-0.46, -2.29, 3.07); relaxed (-0.50, -2.31, 3.07); force (-0.54, 0.45, -0.28); work (0.01)
H15: at (0.80, -0.28, 2.71); relaxed (0.83, -0.20, 2.78); force (2.12, 0.90, 2.05); work (0.14)
H16: at (-0.68, -0.50, 0.07); relaxed (-0.59, -0.43, 0.09); force (2.17, 1.32, 1.40); work (0.16)
H17: at (1.88, 1.13, 1.23); relaxed (1.95, 1.06, 1.14); force (-0.17, -0.23, -1.28); work (0.06)
H18: at (-0.42, 1.22, -1.70); relaxed (-0.50, 1.22, -1.66); force (-3.11, 1.17, 0.55); work (0.14)
H19: at (0.45, -0.21, -2.03); relaxed (0.49, -0.18, -2.06); force (0.29, 1.92, -0.13); work (0.04)
H20: at (2.33, 2.27, -2.21); relaxed (2.33, 2.25, -2.15); force (0.32, -0.19, 1.50); work (0.05)

Sum of the work: 1.14 eV. Energy above the relaxed shape: 1.15 eV